Computed bond lengths and angles (gas phase, atoms numbered as in the SMILES, hydrogens last)

**C[S@](=O)c1ccc(-c2ccncc2)o1**

bond,length (Å)
C1-S2,1.798
S2=O3,1.477
S2-C4,1.771
C4:C5,1.356
C5:C6,1.428
C6:C7,1.363
C7-C8,1.453
C8:C9,1.396
C9:C10,1.386
C10:N11,1.337
N11:C12,1.335
C12:C13,1.389
C7:O14,1.370
O14:C4,1.357
C13:C8,1.394

angle,value (degrees)
C1-S2-O3,107.6
C1-S2-C4,95.7
O3-S2-C4,105.0
S2-C4-C5,129.5
S2-C4-O14,118.8
C5-C4-O14,111.6
C4-C5-C6,105.3
C5-C6-C7,107.0
C6-C7-C8,133.3
C6-C7-O14,109.7
C8-C7-O14,116.9
C7-C8-C9,120.9
C7-C8-C13,121.6
C9-C8-C13,117.5

**C[S@](=O)c1ccc(C=O)o1**

bond,length (Å)
C1-S2,1.797
S2=O3,1.476
S2-C4,1.775
C4:C5,1.360
C5:C6,1.425
C6:C7,1.365
C7-C8,1.456
C8=O9,1.210
C7:O10,1.364
O10:C4,1.351

angle,value (degrees)
C1-S2-O3,107.9
C1-S2-C4,95.7
O3-S2-C4,104.9
S2-C4-C5,128.9
S2-C4-O10,118.8
C5-C4-O10,112.1
C4-C5-C6,104.9
C5-C6-C7,106.7
C6-C7-C8,131.0
C6-C7-O10,110.3
C8-C7-O10,118.7
C7-C8-O9,124.5
C7-O10-C4,105.9

**C[S@](=O)c1ccc(CC(=O)O)o1**

bond,length (Å)
C1-S2,1.797
S2=O3,1.478
S2-C4,1.762
C4:C5,1.358
C5:C6,1.429
C6:C7,1.358
C7-C8,1.479
C8-C9,1.512
C9=O10,1.200
C9-O11,1.347
C7:O12,1.358
O12:C4,1.361

angle,value (degrees)
C1-S2-O3,106.4
C1-S2-C4,95.8
O3-S2-C4,109.4
S2-C4-C5,129.6
S2-C4-O12,119.7
C5-C4-O12,110.6
C4-C5-C6,105.9
C5-C6-C7,106.2
C6-C7-C8,133.3
C6-C7-O12,110.6
C8-C7-O12,116.1
C7-C8-C9,112.7
C8-C9-O10,126.1
C8-C9-O11,110.5

**C[S@](=O)c1ccc(S)o1**

bond,length (Å)
C1-S2,1.797
S2=O3,1.477
S2-C4,1.772
C4:C5,1.355
C5:C6,1.431
C6:C7,1.360
C7-S8,1.737
C7:O9,1.374
O9:C4,1.357

angle,value (degrees)
C1-S2-O3,107.6
C1-S2-C4,95.8
O3-S2-C4,105.0
S2-C4-C5,129.3
S2-C4-O9,118.6
C5-C4-O9,111.9
C4-C5-C6,105.2
C5-C6-C7,106.9
C6-C7-S8,131.4
C6-C7-O9,110.1
S8-C7-O9,118.3
C7-O9-C4,105.9

**C[S@](=O)c1ccco1**

bond,length (Å)
C1-S2,1.798
S2=O3,1.478
S2-C4,1.770
C4:C5,1.354
C5:C6,1.434
C6:C7,1.354
C7:O8,1.365
O8:C4,1.359

angle,value (degrees)
C1-S2-O3,107.5
C1-S2-C4,95.9
O3-S2-C4,105.1
S2-C4-C5,129.5
S2-C4-O8,118.6
C5-C4-O8,111.7
C4-C5-C6,105.3
C5-C6-C7,106.5
C6-C7-O8,110.7
C7-O8-C4,105.9